Reaction enthalpies from bond strengths, computed (isolated molecules, 298.15 K, bond dissociation enthalpies in kJ/mol, ±2 kJ/mol):

CC(C)(C)C1=CCC1 + hydrogen peroxide, OO -> methanol, CO + CC(C)(O)C1=CCC1: ΔH -206 kJ/mol
  broken: C-C in CC(C)(C)C1=CCC1 304, O-O in hydrogen peroxide, OO 210
  formed: C-O in methanol, CO 384, C-O in CC(C)(O)C1=CCC1 336